Conformers (calculated, isolated molecules, atoms numbered as in the SMILES, hydrogens last, ±0.4 kJ/mol)

**CC(C)(C)Oc1csc(B(O)O)c1**

| conformer | shape | ΔE (kJ/mol) |
| --- | --- | --- |
| 1 | C1-C2-O5-C6 57°; C2-O5-C6-C7 91°; S8-C9-B10-O11 -17°; C9-B10-O11-H24 -4°; C9-B10-O12-H25 -5° | 0.0 |
| 2 | C1-C2-O5-C6 -60°; C2-O5-C6-C7 -95°; S8-C9-B10-O11 180°; C9-B10-O11-H24 179°; C9-B10-O12-H25 -180° | 0.5 |
| 3 | C1-C2-O5-C6 -63°; C2-O5-C6-C7 1°; S8-C9-B10-O11 1°; C9-B10-O11-H24 -180°; C9-B10-O12-H25 -180° | 4.1 |

**Cl[C@H]1CCOC1**

| conformer | shape | ΔE (kJ/mol) |
| --- | --- | --- |
| 1 | differs in other angles | 0.0 |
| 2 | differs in other angles | 1.9 |

**C[S@](=O)CC(=O)C(=O)Cc1ccccc1**

| conformer | shape | ΔE (kJ/mol) |
| --- | --- | --- |
| 1 | C1-S2-C4-C5 53°; S2-C4-C5-O6 -102°; C4-C5-C7-O8 31°; C5-C7-C9-C10 58°; C7-C9-C10-C11 68° | 0.0 |
| 2 | C1-S2-C4-C5 -62°; S2-C4-C5-O6 109°; C4-C5-C7-O8 -27°; C5-C7-C9-C10 -66°; C7-C9-C10-C11 113° | 2.1 |
| 3 | C1-S2-C4-C5 75°; S2-C4-C5-O6 -97°; C4-C5-C7-O8 37°; C5-C7-C9-C10 168°; C7-C9-C10-C11 103° | 2.9 |
| 4 | C1-S2-C4-C5 111°; S2-C4-C5-O6 116°; C4-C5-C7-O8 -34°; C5-C7-C9-C10 -163°; C7-C9-C10-C11 82° | 6.4 |
| 5 | C1-S2-C4-C5 178°; S2-C4-C5-O6 94°; C4-C5-C7-O8 -26°; C5-C7-C9-C10 -61°; C7-C9-C10-C11 -60° | 10.8 |